## Reaction energies, calculated (isolated molecules, 298.15 K, machine-learned potential, ±0.8 kcal/mol)

| reaction | type | heat of reaction (kcal/mol) | ΔG (kcal/mol) | log10 K |
| --- | --- | --- | --- | --- |
| CN(C)CNCCc1ccccc1 + C ⇌ CCNCN(C)C + Cc1ccccc1 | exchange of groups with methane | 4.4 | 0.5 | -0.4 |
| CN(C)CNCCc1ccccc1 + ClCl ⇌ CN(C)CNC(Cl)Cc1ccccc1 + Cl | chlorination of a saturated carbon | -35.8 | -35.4 | 25.9 |
| CN(C)CNCCc1ccccc1 + ClCl ⇌ CN(C)CNCCc1cccc(Cl)c1 + Cl | chlorination of the aromatic ring | -28.4 | -27.8 | 20.4 |
| CN(C)CNCCc1ccccc1 + ClCl ⇌ CN(C)CNCCc1ccccc1Cl + Cl | chlorination of the aromatic ring | -29.3 | -28.8 | 21.1 |
| CN(C)CNCF + ClCl ⇌ CN(C)C(Cl)NCF + Cl | chlorination of a saturated carbon | -35.9 | -35.3 | 25.9 |
| CN(C)CNCF + ClCl ⇌ CN(C)CNC(F)Cl + Cl | chlorination of a saturated carbon | -30.7 | -30.1 | 22.1 |